Electron affinities of radicals (calculated, gas phase, 298.15 K, from a machine-learned potential, ±2 kJ/mol)

radical: anion | electron affinity (kJ/mol)
- O=C[CH]C=CC(=O)CS: O=C[CH-]C=CC(=O)CS | 278
- O=CCC=CC(=O)[CH]S: O=CCC=CC(=O)[CH-]S | 206
- O=CCC=CC(=O)C[S]: O=CCC=CC(=O)C[S-] | 265
- O=C[CH]C=CC(=O)C[N+](=O)[O-]: O=C[CH-]C=CC(=O)C[N+](=O)[O-] | 309
- O=C[CH]C=CC(=O)Cc1ccccc1: O=C[CH-]C=CC(=O)Cc1ccccc1 | 270
- O=CCC=CC(=O)[CH]c1ccccc1: O=CCC=CC(=O)[CH-]c1ccccc1 | 211
- [C]#CC(O)=CC(=O)CS(C)(=O)=O: [C-]#CC(O)=CC(=O)CS(C)(=O)=O | 413
- C#CC([O])=CC(=O)CS(C)(=O)=O: C#CC([O-])=CC(=O)CS(C)(=O)=O | 358
- C#CC(O)=CC(=O)[CH]S(C)(=O)=O: C#CC(O)=CC(=O)[CH-]S(C)(=O)=O | 349
- C#CC(O)=CC(=O)CS([CH2])(=O)=O: C#CC(O)=CC(=O)CS([CH2-])(=O)=O | 261